**Calculated reaction thermochemistry (isolated molecules, 298.15 K, ±0.03 eV)**

{"reaction": "CC(C)CC=CC=O + C = C=CCC(C)C + CC=O", "heat_of_reaction_ev": 0.329, "gibbs_energy_of_reaction_ev": 0.236}
{"reaction": "CC(C)CC=CC=O + ClCl = CC(C)C(Cl)C=CC=O + Cl", "heat_of_reaction_ev": -1.264, "gibbs_energy_of_reaction_ev": -1.234}
{"reaction": "C=CC=C(Oc1ccccc1)C(=O)S + ClCl = C=CC=C(Oc1ccc(Cl)cc1)C(=O)S + Cl", "heat_of_reaction_ev": -1.247, "gibbs_energy_of_reaction_ev": -1.222}
{"reaction": "C=CC=C(Oc1ccccc1)C(=O)S + C = C=CC=COc1ccccc1 + CC(=O)S", "heat_of_reaction_ev": 0.224, "gibbs_energy_of_reaction_ev": 0.073}
{"reaction": "C=CC=CC(=O)C(C)C + O = CC(O)C=CC(=O)C(C)C", "heat_of_reaction_ev": -0.327, "gibbs_energy_of_reaction_ev": 0.158}
{"reaction": "C=CC=CC(=O)C(C)C + O = CC(C)C(=O)C=CCCO", "heat_of_reaction_ev": -0.195, "gibbs_energy_of_reaction_ev": 0.291}